## Conformers (computed, gas phase, atoms numbered as in the SMILES, hydrogens last, from a machine-learned potential, ±0.4 kJ/mol)

### C=C(Cl)/C=C\Cl

conformer	shape	ΔE (kJ/mol)
1	C1-C2-C4-C5 34°	0.0
2	C1-C2-C4-C5 180°	5.2

### C=C(Cl)/C=C\OC

conformer	shape	ΔE (kJ/mol)
1	C1-C2-C4-C5 0°; C4-C5-O6-C7 -179°	0.0
2	C1-C2-C4-C5 -176°; C4-C5-O6-C7 -174°	8.2
3	C1-C2-C4-C5 58°; C4-C5-O6-C7 19°	14.0

### C=C(Cl)/C=C/c1ccc(C#N)cc1

conformer	shape	ΔE (kJ/mol)
1	C1-C2-C4-C5 180°; C4-C5-C6-C7 -180°	0.0
2	C1-C2-C4-C5 35°; C4-C5-C6-C7 12°	12.3